Enthalpies of isomers, computed (isolated molecules, 298.15 K)

C19H21N3S2 (±4 kJ/mol):

isomer,ΔH relative to the lowest isomer listed (kJ/mol)
C(#Cc1ccc[nH]1)c1ccc(SC[C@]23CCCS[C@H]2CCC3)nn1,66.6
C(#C[C@H]1CC[C@]23CCCC[C@@H]2SC[C@@H]3C1)c1nccc2nnsc12,0.0

C8H12N2O2 (±0.9 kJ/mol):

isomer,ΔH relative to the lowest isomer listed (kJ/mol)
C=C[C@H](N/C=C\C1CC1)[N+](=O)[O-],0.0
C=C[C@H](N/C=C/C1CC1)[N+](=O)[O-],0.3

C6H10O4 (±0.8 kJ/mol):

isomer,ΔH relative to the lowest isomer listed (kJ/mol)
O=CC[C@H](O)[C@H](O)[C@@H]1CO1,3.8
O=CC[C@H](O)[C@H](O)[C@H]1CO1,0.0
O=CC[C@H](O)[C@@H](O)[C@@H]1CO1,1.2
O=CC[C@H](O)[C@@H](O)[C@H]1CO1,2.3

C7H15N3O2 (±0.9 kJ/mol):

isomer,ΔH relative to the lowest isomer listed (kJ/mol)
CN(C/C=N/O)[C@H]1CNCOC1,0.0
CN(C/C=N\O)[C@H]1CNCOC1,10.0